**Computed reaction enthalpies from bond strengths (isolated molecules, 298.15 K, bond dissociation enthalpies in kJ/mol, from a machine-learned potential, ±2 kJ/mol)**

CS(=O)CC(O)C#N + N (ammonia) -> N#CN + CS(=O)CCO; broken C-C in CS(=O)CC(O)C#N 451.8, N-H in N (ammonia) 448.6; formed C-N in N#CN 489.3, C-H in CS(=O)CCO 382.7; ΔH 900.4 - 872.0 = 28.4 kJ/mol

CSCC(O)(C#N)OC(C)=O + CCl (chloromethane) -> CSC (dimethyl sulfide) + CC(=O)OC(O)(C#N)CCl; broken S-C in CSCC(O)(C#N)OC(C)=O 313.7, C-Cl in CCl (chloromethane) 349.7; formed S-C in CSC (dimethyl sulfide) 304.5, C-Cl in CC(=O)OC(O)(C#N)CCl 350.7; ΔH 663.4 - 655.2 = 8.2 kJ/mol